# Computed enthalpies of isomers (isolated molecules, 298.15 K)

## C14H15NS (±0.3 kcal/mol)

| isomer | enthalpy above the lowest of these (kcal/mol) |
| --- | --- |
| C/N=C(\CCc1ccccc1)c1cccs1 | 0.0 |
| C/N=C(/CCc1ccccc1)c1cccs1 | 2.7 |

## C6H10N2 (±0.18 kcal/mol)

| isomer | enthalpy above the lowest of these (kcal/mol) |
| --- | --- |
| N/C=C\C=N\C1CC1 | 0.0 |
| N/C=C/C=N/C1CC1 | 4.0 |
| N/C=C/C=N\C1CC1 | 6.8 |
| N/C=C\C=N/C1CC1 | 8.2 |

## C6H10BrNO3S (±0.2 kcal/mol)

| isomer | enthalpy above the lowest of these (kcal/mol) |
| --- | --- |
| CS(=O)(=O)[C@@]1(/C=N/O)CC[C@@H]1Br | 0.0 |
| CS(=O)(=O)[C@@]1(/C=N/O)CC[C@H]1Br | 1.4 |
| CS(=O)(=O)[C@@]1(/C=N\O)CC[C@@H]1Br | 1.9 |
| CS(=O)(=O)[C@@]1(/C=N\O)CC[C@H]1Br | 2.6 |

## C12H11N3O5 (±0.9 kcal/mol)

| isomer | enthalpy above the lowest of these (kcal/mol) |
| --- | --- |
| Cc1cnc2cnc(CCO)c([N+](=O)[O-])c2c1C(=O)O | 0.0 |
| CNc1ccccc1C(=O)Oc1cc(N)c([N+](=O)[O-])o1 | 15.2 |

## C10H11NO2 (±0.6 kcal/mol)

| isomer | enthalpy above the lowest of these (kcal/mol) |
| --- | --- |
| OCc1ccc2c(CO)c[nH]c2c1 | 0.0 |
| NCc1cc2ccc(CO)cc2o1 | 5.4 |
| COc1ccc2c(CO)c[nH]c2c1 | 6.3 |
| NCc1ccc2cc(CO)oc2c1 | 6.4 |
| COc1c[nH]c2cc(CO)ccc12 | 10.8 |
| CN(C)c1ccc2cc(O)oc2c1 | 12.3 |
| COc1cc2ccc(CN)cc2o1 | 12.7 |
| COc1ccc2c(OC)c[nH]c2c1 | 17.4 |

## C6H8N2O2 (±0.2 kcal/mol)

| isomer | enthalpy above the lowest of these (kcal/mol) |
| --- | --- |
| N#CCCO/C=C/C(N)=O | 0.0 |
| N#CCCO/C=C\C(N)=O | 1.3 |